Geometry (calculated, isolated molecules, Å, at the energy minimum):

18
C6H10FN
C 0.656 -1.715 0.727
H -0.520 0.832 -1.788
H 1.716 -1.911 0.559
H -0.611 3.440 -0.442
H -0.270 0.107 2.215
C 0.074 1.722 -1.589
H 0.453 -1.858 1.796
H 1.121 1.425 -1.563
H 0.020 -2.521 -1.166
C -0.174 -2.677 -0.106
N 0.394 -0.349 0.314
C -0.085 0.445 1.189
F -0.100 2.612 -2.645
H 0.067 -3.709 0.144
H -1.237 -2.519 0.073
C -0.344 2.397 -0.327
H -0.744 2.444 1.720
C -0.414 1.836 0.888
SMILES: CC/N=C/C=C\CF

18
C6H10FN
H -0.052 -1.578 -1.541
N 1.389 -0.103 -0.993
C -0.215 0.168 -2.808
C -0.086 0.580 3.040
H 0.439 0.924 -3.237
H 0.829 1.066 2.713
H -1.104 -0.740 -0.014
C -0.855 -0.041 1.924
C 0.599 -0.820 -1.984
C -0.421 -0.264 0.675
H 1.302 -1.340 -2.633
C 0.902 0.114 0.168
H -0.736 -0.343 -3.616
H 0.157 -0.162 3.802
H -1.861 -0.342 2.190
F -0.881 1.544 3.650
H 1.546 0.664 0.848
H -0.952 0.674 -2.184
SMILES: CC/N=C\C=C/CF